Computed bond dissociation enthalpy by substituent (gas phase, 298.15 K, ±0.5 kcal/mol)

{"substituent": "4-methoxyphenyl", "molecule": "COc1ccc(CC(=N)c2ccco2)cc1", "product": "COc1ccc(CC(=[N])c2ccco2)cc1 + [H]", "bond_dissociation_enthalpy_kcal_per_mol": 93.5}
{"substituent": "H", "molecule": "CC(=N)c1ccco1", "product": "CC(=[N])c1ccco1 + [H]", "bond_dissociation_enthalpy_kcal_per_mol": 93.5}
{"substituent": "4-(trifluoromethyl)phenyl", "molecule": "N=C(Cc1ccc(C(F)(F)F)cc1)c1ccco1", "product": "[N]=C(Cc1ccc(C(F)(F)F)cc1)c1ccco1 + [H]", "bond_dissociation_enthalpy_kcal_per_mol": 93.8}
{"substituent": "2-thienyl", "molecule": "N=C(Cc1cccs1)c1ccco1", "product": "[N]=C(Cc1cccs1)c1ccco1 + [H]", "bond_dissociation_enthalpy_kcal_per_mol": 94.1}
{"substituent": "acetoxy", "molecule": "CC(=O)OCC(=N)c1ccco1", "product": "CC(=O)OCC(=[N])c1ccco1 + [H]", "bond_dissociation_enthalpy_kcal_per_mol": 94.8}
{"substituent": "trifluoromethoxy", "molecule": "N=C(COC(F)(F)F)c1ccco1", "product": "[N]=C(COC(F)(F)F)c1ccco1 + [H]", "bond_dissociation_enthalpy_kcal_per_mol": 95.9}
{"substituent": "carboxy", "molecule": "N=C(CC(=O)O)c1ccco1", "product": "[N]=C(CC(=O)O)c1ccco1 + [H]", "bond_dissociation_enthalpy_kcal_per_mol": 96.3}